# Calculated enthalpies of homolysis (gas phase, 298.15 K, from a machine-learned potential, ±0.02 eV)

## CSc1ccccc1C1CC1

{"bond": "C-H", "radicals_formed": "CSc1c[c]ccc1C1CC1 + [H]", "enthalpy_of_homolysis_ev": 4.898}
{"bond": "C-H", "radicals_formed": "CSc1[c]cccc1C1CC1 + [H]", "enthalpy_of_homolysis_ev": 4.898}
{"bond": "C-H", "radicals_formed": "CSc1cc[c]cc1C1CC1 + [H]", "enthalpy_of_homolysis_ev": 4.883}
{"bond": "C-H", "radicals_formed": "CSc1ccc[c]c1C1CC1 + [H]", "enthalpy_of_homolysis_ev": 4.823}
{"bond": "C-C", "radicals_formed": "CSc1[c]cccc1 + [CH]1CC1", "enthalpy_of_homolysis_ev": 4.814}
{"bond": "C-H", "radicals_formed": "CSc1ccccc1C1[CH]C1 + [H]", "enthalpy_of_homolysis_ev": 4.680}
{"bond": "C-H", "radicals_formed": "CSc1ccccc1[C]1CC1 + [H]", "enthalpy_of_homolysis_ev": 4.211}
{"bond": "C-H", "radicals_formed": "[CH2]Sc1ccccc1C1CC1 + [H]", "enthalpy_of_homolysis_ev": 4.049}
{"bond": "C-S", "radicals_formed": "C[S] + [c]1ccccc1C1CC1", "enthalpy_of_homolysis_ev": 3.672}
{"bond": "C-S", "radicals_formed": "[CH3] + [S]c1ccccc1C1CC1", "enthalpy_of_homolysis_ev": 2.863}

## CSc1ccccc1C=O

{"bond": "C-H", "radicals_formed": "CSc1ccc[c]c1C=O + [H]", "enthalpy_of_homolysis_ev": 4.955}
{"bond": "C-H", "radicals_formed": "CSc1cc[c]cc1C=O + [H]", "enthalpy_of_homolysis_ev": 4.881}
{"bond": "C-H", "radicals_formed": "CSc1c[c]ccc1C=O + [H]", "enthalpy_of_homolysis_ev": 4.868}
{"bond": "C-H", "radicals_formed": "CSc1[c]cccc1C=O + [H]", "enthalpy_of_homolysis_ev": 4.805}
{"bond": "C-C", "radicals_formed": "CSc1[c]cccc1 + [CH]=O", "enthalpy_of_homolysis_ev": 4.152}
{"bond": "C-H", "radicals_formed": "[CH2]Sc1ccccc1C=O + [H]", "enthalpy_of_homolysis_ev": 4.049}
{"bond": "C-H", "radicals_formed": "CSc1ccccc1[C]=O + [H]", "enthalpy_of_homolysis_ev": 3.916}
{"bond": "C-S", "radicals_formed": "C[S] + O=Cc1[c]cccc1", "enthalpy_of_homolysis_ev": 3.650}
{"bond": "C-S", "radicals_formed": "[CH3] + O=Cc1ccccc1[S]", "enthalpy_of_homolysis_ev": 2.902}

## CSc1ccccc1CN

{"bond": "C-H", "radicals_formed": "CSc1[c]cccc1CN + [H]", "enthalpy_of_homolysis_ev": 4.900}
{"bond": "C-H", "radicals_formed": "CSc1c[c]ccc1CN + [H]", "enthalpy_of_homolysis_ev": 4.891}
{"bond": "C-H", "radicals_formed": "CSc1cc[c]cc1CN + [H]", "enthalpy_of_homolysis_ev": 4.883}
{"bond": "C-H", "radicals_formed": "CSc1ccc[c]c1CN + [H]", "enthalpy_of_homolysis_ev": 4.864}
{"bond": "N-H", "radicals_formed": "CSc1ccccc1C[NH] + [H]", "enthalpy_of_homolysis_ev": 4.354}
{"bond": "C-C", "radicals_formed": "CSc1[c]cccc1 + [CH2]N", "enthalpy_of_homolysis_ev": 4.093}
{"bond": "C-H", "radicals_formed": "[CH2]Sc1ccccc1CN + [H]", "enthalpy_of_homolysis_ev": 4.090}
{"bond": "C-S", "radicals_formed": "C[S] + NCc1[c]cccc1", "enthalpy_of_homolysis_ev": 3.722}
{"bond": "C-H", "radicals_formed": "CSc1ccccc1[CH]N + [H]", "enthalpy_of_homolysis_ev": 3.466}
{"bond": "C-N", "radicals_formed": "[CH2]c1ccccc1SC + [NH2]", "enthalpy_of_homolysis_ev": 3.182}
{"bond": "C-S", "radicals_formed": "[CH3] + NCc1ccccc1[S]", "enthalpy_of_homolysis_ev": 2.864}

## CSc1ccccc1CO

{"bond": "C-H", "radicals_formed": "CSc1cc[c]cc1CO + [H]", "enthalpy_of_homolysis_ev": 4.914}
{"bond": "C-H", "radicals_formed": "CSc1ccc[c]c1CO + [H]", "enthalpy_of_homolysis_ev": 4.887}
{"bond": "C-H", "radicals_formed": "CSc1c[c]ccc1CO + [H]", "enthalpy_of_homolysis_ev": 4.885}
{"bond": "C-H", "radicals_formed": "CSc1[c]cccc1CO + [H]", "enthalpy_of_homolysis_ev": 4.848}
{"bond": "O-H", "radicals_formed": "CSc1ccccc1C[O] + [H]", "enthalpy_of_homolysis_ev": 4.550}
{"bond": "C-C", "radicals_formed": "CSc1[c]cccc1 + [CH2]O", "enthalpy_of_homolysis_ev": 4.295}
{"bond": "C-H", "radicals_formed": "[CH2]Sc1ccccc1CO + [H]", "enthalpy_of_homolysis_ev": 4.090}
{"bond": "C-S", "radicals_formed": "C[S] + OCc1[c]cccc1", "enthalpy_of_homolysis_ev": 3.763}
{"bond": "C-O", "radicals_formed": "[CH2]c1ccccc1SC + [OH]", "enthalpy_of_homolysis_ev": 3.569}
{"bond": "C-H", "radicals_formed": "CSc1ccccc1[CH]O + [H]", "enthalpy_of_homolysis_ev": 3.505}
{"bond": "C-S", "radicals_formed": "[CH3] + OCc1ccccc1[S]", "enthalpy_of_homolysis_ev": 2.881}

## CSc1ccccc1Cl

{"bond": "C-H", "radicals_formed": "CSc1ccc[c]c1Cl + [H]", "enthalpy_of_homolysis_ev": 4.941}
{"bond": "C-H", "radicals_formed": "CSc1c[c]ccc1Cl + [H]", "enthalpy_of_homolysis_ev": 4.910}
{"bond": "C-H", "radicals_formed": "CSc1[c]cccc1Cl + [H]", "enthalpy_of_homolysis_ev": 4.909}
{"bond": "C-H", "radicals_formed": "CSc1cc[c]cc1Cl + [H]", "enthalpy_of_homolysis_ev": 4.904}
{"bond": "C-H", "radicals_formed": "[CH2]Sc1ccccc1Cl + [H]", "enthalpy_of_homolysis_ev": 4.125}
{"bond": "C-Cl", "radicals_formed": "CSc1[c]cccc1 + [Cl]", "enthalpy_of_homolysis_ev": 4.107}
{"bond": "C-S", "radicals_formed": "C[S] + Clc1[c]cccc1", "enthalpy_of_homolysis_ev": 3.743}
{"bond": "C-S", "radicals_formed": "[CH3] + [S]c1ccccc1Cl", "enthalpy_of_homolysis_ev": 2.934}

## CSc1ccccc1N

{"bond": "C-H", "radicals_formed": "CSc1c[c]ccc1N + [H]", "enthalpy_of_homolysis_ev": 4.924}
{"bond": "C-H", "radicals_formed": "CSc1[c]cccc1N + [H]", "enthalpy_of_homolysis_ev": 4.901}
{"bond": "C-H", "radicals_formed": "CSc1ccc[c]c1N + [H]", "enthalpy_of_homolysis_ev": 4.893}
{"bond": "C-H", "radicals_formed": "CSc1cc[c]cc1N + [H]", "enthalpy_of_homolysis_ev": 4.880}
{"bond": "C-N", "radicals_formed": "CSc1[c]cccc1 + [NH2]", "enthalpy_of_homolysis_ev": 4.582}
{"bond": "C-H", "radicals_formed": "[CH2]Sc1ccccc1N + [H]", "enthalpy_of_homolysis_ev": 4.120}
{"bond": "N-H", "radicals_formed": "CSc1ccccc1[NH] + [H]", "enthalpy_of_homolysis_ev": 4.008}
{"bond": "C-S", "radicals_formed": "C[S] + Nc1[c]cccc1", "enthalpy_of_homolysis_ev": 3.856}
{"bond": "C-S", "radicals_formed": "[CH3] + Nc1ccccc1[S]", "enthalpy_of_homolysis_ev": 2.730}

## CSc1ccccc1N(C)C

{"bond": "C-H", "radicals_formed": "CSc1c[c]ccc1N(C)C + [H]", "enthalpy_of_homolysis_ev": 4.895}
{"bond": "C-H", "radicals_formed": "CSc1cc[c]cc1N(C)C + [H]", "enthalpy_of_homolysis_ev": 4.891}
{"bond": "C-H", "radicals_formed": "CSc1ccc[c]c1N(C)C + [H]", "enthalpy_of_homolysis_ev": 4.866}
{"bond": "C-H", "radicals_formed": "CSc1[c]cccc1N(C)C + [H]", "enthalpy_of_homolysis_ev": 4.835}
{"bond": "C-H", "radicals_formed": "[CH2]Sc1ccccc1N(C)C + [H]", "enthalpy_of_homolysis_ev": 4.080}
{"bond": "C-N", "radicals_formed": "CSc1[c]cccc1 + C[N]C", "enthalpy_of_homolysis_ev": 4.031}
{"bond": "C-H", "radicals_formed": "[CH2]N(C)c1ccccc1SC + [H]", "enthalpy_of_homolysis_ev": 3.980}
{"bond": "C-S", "radicals_formed": "C[S] + CN(C)c1[c]cccc1", "enthalpy_of_homolysis_ev": 3.642}
{"bond": "C-N", "radicals_formed": "C[N]c1ccccc1SC + [CH3]", "enthalpy_of_homolysis_ev": 3.019}
{"bond": "C-S", "radicals_formed": "[CH3] + CN(C)c1ccccc1[S]", "enthalpy_of_homolysis_ev": 2.866}

## CSc1ccccc1NC(C)=O

{"bond": "C-H", "radicals_formed": "CSc1c[c]ccc1NC(C)=O + [H]", "enthalpy_of_homolysis_ev": 4.913}
{"bond": "C-H", "radicals_formed": "CSc1ccc[c]c1NC(C)=O + [H]", "enthalpy_of_homolysis_ev": 4.904}
{"bond": "C-H", "radicals_formed": "CSc1[c]cccc1NC(C)=O + [H]", "enthalpy_of_homolysis_ev": 4.904}
{"bond": "C-H", "radicals_formed": "CSc1cc[c]cc1NC(C)=O + [H]", "enthalpy_of_homolysis_ev": 4.884}
{"bond": "C-N", "radicals_formed": "CSc1[c]cccc1 + CC([NH])=O", "enthalpy_of_homolysis_ev": 4.817}
{"bond": "C-H", "radicals_formed": "[CH2]C(=O)Nc1ccccc1SC + [H]", "enthalpy_of_homolysis_ev": 4.242}
{"bond": "N-H", "radicals_formed": "CSc1ccccc1[N]C(C)=O + [H]", "enthalpy_of_homolysis_ev": 4.158}
{"bond": "C-H", "radicals_formed": "[CH2]Sc1ccccc1NC(C)=O + [H]", "enthalpy_of_homolysis_ev": 4.114}
{"bond": "C-S", "radicals_formed": "C[S] + CC(=O)Nc1[c]cccc1", "enthalpy_of_homolysis_ev": 3.839}
{"bond": "C-C", "radicals_formed": "CSc1ccccc1N[C]=O + [CH3]", "enthalpy_of_homolysis_ev": 3.827}
{"bond": "C-N", "radicals_formed": "CSc1ccccc1[NH] + C[C]=O", "enthalpy_of_homolysis_ev": 3.655}
{"bond": "C-S", "radicals_formed": "[CH3] + CC(=O)Nc1ccccc1[S]", "enthalpy_of_homolysis_ev": 2.762}